Bond dissociation enthalpy by substituent (computed, isolated molecules, 298.15 K, machine-learned potential, ±2 kJ/mol)

| substituent | molecule | product | bond dissociation enthalpy (kJ/mol) |
| --- | --- | --- | --- |
| benzyl | O=C1CC(CO)CN1Cc1ccccc1 | O=C1C[C](CO)CN1Cc1ccccc1 + [H] | 409 |
| aminomethyl | NCN1CC(CO)CC1=O | NCN1C[C](CO)CC1=O + [H] | 410 |
| methoxycarbonyl | COC(=O)N1CC(CO)CC1=O | COC(=O)N1C[C](CO)CC1=O + [H] | 410 |
| ethynyl | C#CN1CC(CO)CC1=O | C#CN1C[C](CO)CC1=O + [H] | 410 |
| H | O=C1CC(CO)CN1 | O=C1C[C](CO)CN1 + [H] | 409 |
| formyl | O=CN1CC(CO)CC1=O | O=CN1C[C](CO)CC1=O + [H] | 410 |
| acetyl | CC(=O)N1CC(CO)CC1=O | CC(=O)N1C[C](CO)CC1=O + [H] | 410 |
| methoxy | CON1CC(CO)CC1=O | CON1C[C](CO)CC1=O + [H] | 411 |
| nitro | O=C1CC(CO)CN1[N+](=O)[O-] | O=C1C[C](CO)CN1[N+](=O)[O-] + [H] | 412 |
| trifluoromethyl | O=C1CC(CO)CN1C(F)(F)F | O=C1C[C](CO)CN1C(F)(F)F + [H] | 413 |
| mercapto | O=C1CC(CO)CN1S | O=C1C[C](CO)CN1S + [H] | 413 |
| isopropyl | CC(C)N1CC(CO)CC1=O | CC(C)N1C[C](CO)CC1=O + [H] | 408 |

| substituent | molecule | product | bond dissociation enthalpy (kJ/mol) |
| --- | --- | --- | --- |
| acetoxy | CC(=O)OCCCP(C)(C)=O | CC(=O)OC[CH]CP(C)(C)=O + [H] | 406 |
| nitro | CP(C)(=O)CCC[N+](=O)[O-] | CP(C)(=O)C[CH]C[N+](=O)[O-] + [H] | 409 |
| methylthio | CSCCCP(C)(C)=O | CSC[CH]CP(C)(C)=O + [H] | 403 |
| H | CCCP(C)(C)=O | C[CH]CP(C)(C)=O + [H] | 406 |
| dimethylamino | CN(C)CCCP(C)(C)=O | CN(C)C[CH]CP(C)(C)=O + [H] | 406 |
| ethyl | CCCCCP(C)(C)=O | CCC[CH]CP(C)(C)=O + [H] | 408 |
| carbamoyl | CP(C)(=O)CCCC(N)=O | CP(C)(=O)C[CH]CC(N)=O + [H] | 406 |
| bromo | CP(C)(=O)CCCBr | CP(C)(=O)C[CH]CBr + [H] | 397 |